Computed electron affinities of radicals (gas phase, 298.15 K, ±0.5 kcal/mol)

radical,anion,electron affinity (kcal/mol)
c1coc(C2CC[N]2)c1,c1coc(C2CC[N-]2)c1,22.3
CSCCCCO[O],CSCCCCO[O-],33.7
CN(C)[CH]C(=O)NO,CN(C)[CH-]C(=O)NO,39.7
CN(C)CC(=O)N[O],CN(C)CC(=O)N[O-],41.2
CN(C)C1=NC=C[N]1,CN(C)c1ncc[n-]1,41.5
CN(C)CC(=O)[N]O,CN(C)CC(=O)[N-]O,58.8
CC(C)OC(=O)[CH]C#N,CC(C)OC(=O)[CH-]C#N,64.5